## Computed reaction energies (gas phase, 298.15 K, machine-learned potential, ±3 kJ/mol)

| reaction | reaction enthalpy (kJ/mol) | Gibbs energy of reaction (kJ/mol) |
| --- | --- | --- |
| C[Si](C)(C)c1nnns1 + ClCl → C[Si](C)(CCl)c1nnns1 + Cl | -103.9 | -101.3 |
| C[Si](C)(C)n1ccnc1 + ClCl → C[Si](C)(C)n1cncc1Cl + Cl | -113.8 | -110.1 |
| C[Si](C)(C)n1ccnc1 + ClCl → C[Si](C)(CCl)n1ccnc1 + Cl | -103.6 | -102.2 |
| C[Si](C)(C)n1cncn1 + O[N+](=O)[O-] → C[Si](C)(C)n1cnc([N+](=O)[O-])n1 + O | -101.9 | -96.1 |
| C[Si](C)(C)n1cncn1 + ClCl → C[Si](C)(CCl)n1cncn1 + Cl | -109.2 | -107.8 |
| C[Si](C)(C)n1cnnc1 + ClCl → C[Si](C)(C)n1cnnc1Cl + Cl | -114.7 | -110.6 |
| C[Si](C)(C)n1cnnc1 + O[N+](=O)[O-] → C[Si](C)(C)n1cnnc1[N+](=O)[O-] + O | -100.6 | -92.0 |
| C[Si](C)(C)n1nc2ccc(C#Cc3cnnc([N+](=O)[O-])n3)cc2n1 + 3 [H][H] → C[Si](C)(C)n1nc2ccc(C#Cc3cnnc(N)n3)cc2n1 + 2 O | -536.7 | -522.8 |
| C[Si](C)(C)n1nc2ccc(C#Cc3cnnc([N+](=O)[O-])n3)cc2n1 + ClCl → C[Si](C)(C)n1nc2cc(C#Cc3cnnc([N+](=O)[O-])n3)cc(Cl)c2n1 + Cl | -114.6 | -111.7 |
| C[Si](C)(C)n1ncnn1 + ClCl → C[Si](C)(CCl)n1ncnn1 + Cl | -101.6 | -100.5 |
| C[Si](C)(C)n1ncnn1 + O[N+](=O)[O-] → C[Si](C)(C)n1nnc([N+](=O)[O-])n1 + O | -81.6 | -76.1 |